Bonds broken and formed (calculated, isolated molecules, 298.15 K, bond dissociation enthalpies in kJ/mol, ±2 kJ/mol):

C=Cc1nc(C(C)=O)co1 + CCl → C=CC + CC(=O)c1coc(Cl)n1: ΔH 37.8 kJ/mol
  broken: C-C in C=Cc1nc(C(C)=O)co1 527.3, C-Cl in CCl 349.7
  formed: C-C in C=CC 423.0, C-Cl in CC(=O)c1coc(Cl)n1 416.2

CCc1ccc(C(=O)OC)nn1 + Br → COC(=O)c1ccc(CCBr)nn1 + [H][H]: ΔH 55.2 kJ/mol
  broken: C-H in CCc1ccc(C(=O)OC)nn1 426.6, Br-H in Br 364.7
  formed: C-Br in COC(=O)c1ccc(CCBr)nn1 300.7, H-H in [H][H] 435.4